**Bond dissociation enthalpy by substituent (computed, gas phase, 298.15 K, ±0.03 eV)**

substituent,molecule,product,bond dissociation enthalpy (eV)
ethyl,CCCC(=O)OCCc1ccccc1,CCCC(=O)O[CH]Cc1ccccc1 + [H],4.248
isopropyl,CC(C)CC(=O)OCCc1ccccc1,CC(C)CC(=O)O[CH]Cc1ccccc1 + [H],4.262
dimethylphosphoryl,CP(C)(=O)CC(=O)OCCc1ccccc1,CP(C)(=O)CC(=O)O[CH]Cc1ccccc1 + [H],4.267
H,CC(=O)OCCc1ccccc1,CC(=O)O[CH]Cc1ccccc1 + [H],4.273
methoxy,COCC(=O)OCCc1ccccc1,COCC(=O)O[CH]Cc1ccccc1 + [H],4.276
vinyl,C=CCC(=O)OCCc1ccccc1,C=CCC(=O)O[CH]Cc1ccccc1 + [H],4.278
trifluoromethyl,O=C(CC(F)(F)F)OCCc1ccccc1,O=C(CC(F)(F)F)O[CH]Cc1ccccc1 + [H],4.284
amino,NCC(=O)OCCc1ccccc1,NCC(=O)O[CH]Cc1ccccc1 + [H],4.286
phenyl,O=C(Cc1ccccc1)OCCc1ccccc1,O=C(Cc1ccccc1)O[CH]Cc1ccccc1 + [H],4.289
bromo,O=C(CBr)OCCc1ccccc1,O=C(CBr)O[CH]Cc1ccccc1 + [H],4.291
nitrooxy,O=C(CO[N+](=O)[O-])OCCc1ccccc1,O=C(CO[N+](=O)[O-])O[CH]Cc1ccccc1 + [H],4.292
cyano,N#CCC(=O)OCCc1ccccc1,N#CCC(=O)O[CH]Cc1ccccc1 + [H],4.296
methyl,CCC(=O)OCCc1ccccc1,CCC(=O)O[CH]Cc1ccccc1 + [H],4.297
acetyl,CC(=O)CC(=O)OCCc1ccccc1,CC(=O)CC(=O)O[CH]Cc1ccccc1 + [H],4.313
acetoxy,CC(=O)OCC(=O)OCCc1ccccc1,CC(=O)OCC(=O)O[CH]Cc1ccccc1 + [H],4.322
methylthio,CSCC(=O)OCCc1ccccc1,CSCC(=O)O[CH]Cc1ccccc1 + [H],4.330
methylsulfonyloxy,CS(=O)(=O)OCC(=O)OCCc1ccccc1,CS(=O)(=O)OCC(=O)O[CH]Cc1ccccc1 + [H],4.339
carbamoyl,NC(=O)CC(=O)OCCc1ccccc1,NC(=O)CC(=O)O[CH]Cc1ccccc1 + [H],4.341
acetamido,CC(=O)NCC(=O)OCCc1ccccc1,CC(=O)NCC(=O)O[CH]Cc1ccccc1 + [H],4.351
aminomethyl,NCCC(=O)OCCc1ccccc1,NCCC(=O)O[CH]Cc1ccccc1 + [H],4.360